## Computed reaction enthalpies from bond strengths (gas phase, 298.15 K, bond dissociation enthalpies in kJ/mol, ±2 kJ/mol)

CSCC#COC(F)(F)F + methane, C -> dimethyl sulfide, CSC + CC#COC(F)(F)F; broken S-C in CSCC#COC(F)(F)F 257.6, C-H in methane, C 438.0; formed S-C in dimethyl sulfide, CSC 304.5, C-H in CC#COC(F)(F)F 385.3; ΔH 695.6 - 689.8 = 5.8 kJ/mol

CSCC#C[SiH3] + methane, C -> CCSC + silylacetylene, C#C[SiH3]; broken C-C in CSCC#C[SiH3] 483.1, C-H in methane, C 438.0; formed C-C in CCSC 342.5, C-H in silylacetylene, C#C[SiH3] 551.1; ΔH 921.1 - 893.6 = 27.5 kJ/mol